Enthalpies of isomers (computed, gas phase, 298.15 K, from a machine-learned potential, ±0.3 kcal/mol)

C10H11ClO2:

| isomer | enthalpy above the lowest of these (kcal/mol) |
| --- | --- |
| OC/C=C/OCc1ccc(Cl)cc1 | 0.0 |
| OC/C=C\OCc1ccc(Cl)cc1 | 1.2 |

C16H20O:

| isomer | enthalpy above the lowest of these (kcal/mol) |
| --- | --- |
| O=C1CC[C@H](C2CC2)C[C@@H]1Cc1ccccc1 | 0.0 |
| O=C1CC[C@H](C2CC2)C[C@H]1Cc1ccccc1 | 1.2 |

C13H12F3N5O2:

| isomer | enthalpy above the lowest of these (kcal/mol) |
| --- | --- |
| O=C(O)[C@H]1c2nc(C(F)(F)F)nnc2C[C@@H]1CNc1cc[nH]c1 | 0.0 |
| O=C(O)[C@H]1c2nc(C(F)(F)F)nnc2C[C@H]1CNc1cc[nH]c1 | 1.6 |

C11H10F3NO2:

| isomer | enthalpy above the lowest of these (kcal/mol) |
| --- | --- |
| NC(=O)/C=C\[C@H](O)c1ccc(C(F)(F)F)cc1 | 0.0 |
| NC(=O)/C=C/[C@H](O)c1ccc(C(F)(F)F)cc1 | 1.0 |

C15H21N5O4:

| isomer | enthalpy above the lowest of these (kcal/mol) |
| --- | --- |
| CC(=O)[C@H]1C[C@H](/N=C/c2cccnc2)[C@](OCN(C)C)([N+](=O)[O-])N1 | 0.0 |
| CC(=O)[C@H]1C[C@H](/N=C/c2cccnc2)[C@@](OCN(C)C)([N+](=O)[O-])N1 | 2.3 |
| CC(=O)[C@H]1C[C@H](/N=C\c2cccnc2)[C@@](OCN(C)C)([N+](=O)[O-])N1 | 4.9 |
| CC(=O)[C@H]1C[C@H](/N=C\c2cccnc2)[C@](OCN(C)C)([N+](=O)[O-])N1 | 6.5 |

C5H8N2OSi:

| isomer | enthalpy above the lowest of these (kcal/mol) |
| --- | --- |
| N#CC/C=N/C(=O)C[SiH3] | 0.0 |
| N#CC/C=N\C(=O)C[SiH3] | 1.2 |